# Calculated electron affinities of radicals (gas phase, 298.15 K, from a machine-learned potential, ±0.5 kcal/mol)

radical	anion	electron affinity (kcal/mol)
[NH]CCCBr	[NH-]CCCBr	24.9
CC(C)C1CC[N]CN1	CC(C)C1CC[N-]CN1	24.1
CC(C)C1CCNC[N]1	CC(C)C1CCNC[N-]1	26.1